Conformers (computed, isolated molecules, atoms numbered as in the SMILES, hydrogens last, machine-learned potential, ±0.4 kJ/mol)

CC[C@@]1(/C(=N/O)S(=O)(=O)CC(F)F)CNC[C@@H](N)[C@H]2N[C@@H]21

conformer: shape | energy above the lowest (kJ/mol)
1: C1-C2-C3-C4 -48°; C2-C3-C4-N5 125°; C4-N5-O6-H27 178°; C3-C4-S7-O8 -8°; C4-S7-C10-C11 138° | 0.0
2: C1-C2-C3-C4 -46°; C2-C3-C4-N5 122°; C4-N5-O6-H27 178°; C3-C4-S7-O8 -3°; C4-S7-C10-C11 -165° | 6.6
3: C1-C2-C3-C4 -44°; C2-C3-C4-N5 108°; C4-N5-O6-H27 12°; C3-C4-S7-O8 15°; C4-S7-C10-C11 -57°; hydrogen bond O6-H···O9 1.77 Å | 17.2
4: C1-C2-C3-C4 64°; C2-C3-C4-N5 -113°; C4-N5-O6-H27 179°; C3-C4-S7-O8 -6°; C4-S7-C10-C11 -158° | 20.6

CC[C@@]1(/C(=N/O)S(=O)(=O)CC(F)F)CNC[C@H](N)[C@H]2N[C@@H]21

1: C1-C2-C3-C4 -59°; C2-C3-C4-N5 123°; C4-N5-O6-H27 -178°; C3-C4-S7-O8 111°; C4-S7-C10-C11 60° | 0.0
2: C1-C2-C3-C4 71°; C2-C3-C4-N5 -102°; C4-N5-O6-H27 178°; C3-C4-S7-O8 111°; C4-S7-C10-C11 76°; hydrogen bond N20-H···N5 2.28 Å | 2.4
3: C1-C2-C3-C4 -70°; C2-C3-C4-N5 113°; C4-N5-O6-H27 180°; C3-C4-S7-O8 18°; C4-S7-C10-C11 -80° | 6.4
4: C1-C2-C3-C4 -171°; C2-C3-C4-N5 -105°; C4-N5-O6-H27 179°; C3-C4-S7-O8 -10°; C4-S7-C10-C11 172°; hydrogen bond N20-H···N5 2.18 Å | 13.9
5: C1-C2-C3-C4 65°; C2-C3-C4-N5 -113°; C4-N5-O6-H27 -177°; C3-C4-S7-O8 140°; C4-S7-C10-C11 -71° | 16.1

CC[C@@]1(C(=O)[C@@H]2OCC[C@@H]2C)CCCNCS1

1: C1-C2-C3-C4 67°; C2-C3-C4-O5 13°; C3-C4-C6-O7 -27° | 0.0
2: C1-C2-C3-C4 -174°; C2-C3-C4-O5 130°; C3-C4-C6-O7 -7° | 1.3
3: C1-C2-C3-C4 176°; C2-C3-C4-O5 146°; C3-C4-C6-O7 -143°; hydrogen bond N15-H···O5 2.21 Å | 3.8
4: C1-C2-C3-C4 -74°; C2-C3-C4-O5 9°; C3-C4-C6-O7 -127° | 4.6
5: C1-C2-C3-C4 -178°; C2-C3-C4-O5 147°; C3-C4-C6-O7 -145° | 11.6